Enthalpies of isomers (computed, isolated molecules, 298.15 K, from a machine-learned potential, ±1.8 kJ/mol)

**C10H11NO**

{"isomer": "NCC(=C=O)Cc1ccccc1", "enthalpy_above_the_lowest_of_these_kj_per_mol": 0}
{"isomer": "NC(=C=O)CCc1ccccc1", "enthalpy_above_the_lowest_of_these_kj_per_mol": 13}
{"isomer": "COCC#CCc1ccncc1", "enthalpy_above_the_lowest_of_these_kj_per_mol": 150}

**C16H32N5O2P**

{"isomer": "CN(C(=O)N[C@@]12OCC[C@@]1(NN)[C@@H](N(C)C)C[C@H]2P(C)C)C1CC1", "enthalpy_above_the_lowest_of_these_kj_per_mol": 76}
{"isomer": "CN(C(=O)N[C@@]12OCC[C@]1(NN)[C@@H](N(C)C)C[C@H]2P(C)C)C1CC1", "enthalpy_above_the_lowest_of_these_kj_per_mol": 0}
{"isomer": "CN(C(=O)N[C@@]12OCC[C@@]1(NN)[C@H](N(C)C)C[C@@H]2P(C)C)C1CC1", "enthalpy_above_the_lowest_of_these_kj_per_mol": 63}
{"isomer": "CN(C(=O)N[C@@]12OCC[C@@]1(NN)[C@@H](N(C)C)C[C@@H]2P(C)C)C1CC1", "enthalpy_above_the_lowest_of_these_kj_per_mol": 70}